Computed reaction thermochemistry (isolated molecules, 298.15 K, machine-learned potential, ±0.8 kcal/mol):

reaction: ΔH (kcal/mol); Gibbs energy of reaction (kcal/mol); log10 K
- O=C(CC1CC1)c1cccc(CO)c1 + hydrogen, [H][H] ⇌ CCCCC(=O)c1cccc(CO)c1: -36.9; -29.0; 21.3
- O=C(CC1CC1)c1cccc(CO)c1 + nitric acid, O[N+](=O)[O-] ⇌ O=C(CC1CC1)c1cccc(CO)c1[N+](=O)[O-] + water, O: -24.9; -22.7; 16.6
- O=C(CC1CC1)c1cccc(CO)c1 + chlorine, ClCl ⇌ O=C(CC1CC1)c1cc(CO)ccc1Cl + hydrogen chloride, Cl: -25.9; -25.3; 18.5
- O=C(CC1CC1)c1cccc(CO)c1 + chlorine, ClCl ⇌ O=C(CC1CC1)c1cccc(C(O)Cl)c1 + hydrogen chloride, Cl: -33.0; -32.0; 23.4
- O=C(CC1CC1)c1cccc(CO)c1 + hydrogen, [H][H] ⇌ CC(C)CC(=O)c1cccc(CO)c1: -38.6; -30.4; 22.3
- O=C(CC1CC1)c1cccc(CO)c1 + methane, C ⇌ ethylcyclopropane, CCC1CC1 + O=Cc1cccc(CO)c1: 7.8; 5.3; -3.9
- O=C(CC1CC1)c1cccc(CO)c1 + methane, C ⇌ methanol, CO + Cc1cccc(C(=O)CC2CC2)c1: 4.3; 1.8; -1.3
- O=C(CC1CC1)c1cccc(CO)c1 + hydrogen, [H][H] ⇌ OCc1cccc(C(O)CC2CC2)c1: -13.7; -4.9; 3.6